Conformers, calculated (isolated molecules, atoms numbered as in the SMILES, hydrogens last, ±0.4 kJ/mol)

**CC(=O)N[C@H]1CC[C@@H](C)C[C@H]1Cc1ccccc1**

conformer: shape | energy above the lowest (kJ/mol)
- 1: C1-C2-N4-C5 -177°; C2-N4-C5-C6 86°; C10-C11-C12-C13 -171°; C11-C12-C13-C14 84°; N4 on C5 axial; C9 on C8 equatorial; C12 on C11 equatorial | 0.0
- 2: C1-C2-N4-C5 -178°; C2-N4-C5-C6 88°; C10-C11-C12-C13 -67°; C11-C12-C13-C14 103°; N4 on C5 axial; C9 on C8 equatorial; C12 on C11 equatorial | 2.4
- 3: C1-C2-N4-C5 174°; C2-N4-C5-C6 86°; C10-C11-C12-C13 62°; C11-C12-C13-C14 -79°; N4 on C5 axial; C9 on C8 equatorial; C12 on C11 equatorial | 3.7
- 4: C1-C2-N4-C5 -3°; C2-N4-C5-C6 121°; C10-C11-C12-C13 -61°; C11-C12-C13-C14 105°; N4 on C5 axial; C9 on C8 equatorial; C12 on C11 equatorial | 12.0

**O=C(/C=C(/O)B(O)O)Cc1ccc([N+](=O)[O-])cc1**

- 1: O1-C2-C3-C4 -1°; C3-C4-O5-H20 180°; C3-C4-B6-O7 1°; C4-B6-O7-H21 0°; C4-B6-O8-H22 -179°; hydrogen bond O5-H···O8 2.02 Å; hydrogen bond O7-H···O1 1.64 Å | 0.0
- 2: O1-C2-C3-C4 2°; C3-C4-O5-H20 -179°; C3-C4-B6-O7 178°; C4-B6-O7-H21 -180°; C4-B6-O8-H22 0°; hydrogen bond O5-H···O7 2.01 Å; hydrogen bond O8-H···O1 1.64 Å | 0.1
- 3: O1-C2-C3-C4 0°; C3-C4-O5-H20 1°; C3-C4-B6-O7 -96°; C4-B6-O7-H21 -178°; C4-B6-O8-H22 179° | 50.4
- 4: O1-C2-C3-C4 127°; C3-C4-O5-H20 -3°; C3-C4-B6-O7 -4°; C4-B6-O7-H21 -178°; C4-B6-O8-H22 0° | 52.5

**CC(=O)OC[C@](O)(C#N)C1CCC1**

- 1: C1-C2-O4-C5 180°; C2-O4-C5-C6 -67°; O4-C5-C6-O7 95°; C5-C6-O7-H19 -46°; C5-C6-C10-C11 70°; hydrogen bond O7-H···O3 1.87 Å | 0.0
- 2: C1-C2-O4-C5 177°; C2-O4-C5-C6 90°; O4-C5-C6-O7 -58°; C5-C6-O7-H19 -31°; C5-C6-C10-C11 66°; hydrogen bond O7-H···O3 2.08 Å | 3.0
- 3: C1-C2-O4-C5 -180°; C2-O4-C5-C6 177°; O4-C5-C6-O7 57°; C5-C6-O7-H19 -54°; C5-C6-C10-C11 66° | 4.4
- 4: C1-C2-O4-C5 -180°; C2-O4-C5-C6 106°; O4-C5-C6-O7 171°; C5-C6-O7-H19 -178°; C5-C6-C10-C11 -173° | 11.2
- 5: C1-C2-O4-C5 179°; C2-O4-C5-C6 -179°; O4-C5-C6-O7 179°; C5-C6-O7-H19 -175°; C5-C6-C10-C11 -63° | 12.1

**N#C[C@H](C=O)/C=C/CF**

- 1: C2-C3-C4-O5 140°; C2-C3-C6-C7 7°; C6-C7-C8-F9 -1° | 0.0
- 2: C2-C3-C4-O5 -142°; C2-C3-C6-C7 -2°; C6-C7-C8-F9 2° | 3.0
- 3: C2-C3-C4-O5 145°; C2-C3-C6-C7 6°; C6-C7-C8-F9 -122° | 3.7
- 4: C2-C3-C4-O5 1°; C2-C3-C6-C7 5°; C6-C7-C8-F9 -1° | 4.6
- 5: C2-C3-C4-O5 132°; C2-C3-C6-C7 -132°; C6-C7-C8-F9 2° | 6.6

**CSc1cccc(C(=O)CBr)c1**

- 1: C1-S2-C3-C4 -179°; C6-C7-C8-O9 -179°; C7-C8-C10-Br11 75° | 0.0
- 2: C1-S2-C3-C4 1°; C6-C7-C8-O9 1°; C7-C8-C10-Br11 -76° | 2.8
- 3: C1-S2-C3-C4 -121°; C6-C7-C8-O9 -2°; C7-C8-C10-Br11 -72° | 5.0
- 4: C1-S2-C3-C4 -53°; C6-C7-C8-O9 -4°; C7-C8-C10-Br11 -74° | 6.6

**O=C(N[C@]12CSCC[C@H]1[C@H](CO)CN2)c1ccc2ccccc2n1**

- 1: O1-C2-N3-C4 2°; C2-N3-C4-C5 -173°; C9-C10-C11-O12 -70°; C10-C11-O12-H36 55°; O1-C2-C15-C16 4°; hydrogen bond O12-H···O1 2.10 Å; hydrogen bond N14-H···O1 2.23 Å | 0.0
- 2: O1-C2-N3-C4 4°; C2-N3-C4-C5 -69°; C9-C10-C11-O12 -54°; C10-C11-O12-H36 -174°; O1-C2-C15-C16 1°; hydrogen bond N14-H···O1 2.27 Å | 4.3
- 3: O1-C2-N3-C4 -1°; C2-N3-C4-C5 -66°; C9-C10-C11-O12 -59°; C10-C11-O12-H36 -18°; O1-C2-C15-C16 0°; hydrogen bond O12-H···N14 2.24 Å | 7.8
- 4: O1-C2-N3-C4 5°; C2-N3-C4-C5 -178°; C9-C10-C11-O12 179°; C10-C11-O12-H36 176°; O1-C2-C15-C16 2° | 9.5
- 5: O1-C2-N3-C4 5°; C2-N3-C4-C5 -76°; C9-C10-C11-O12 67°; C10-C11-O12-H36 -66°; O1-C2-C15-C16 4°; N3 on C4 equatorial; N14 on C4 axial; C10 on C9 equatorial; hydrogen bond N14-H···O1 2.24 Å | 11.5